## Bond strengths, computed (isolated molecules, 298.15 K, some bonds left out, from a machine-learned potential, ±1.9 kJ/mol)

### CC(=C=O)CCO

bond: radicals formed | bond dissociation enthalpy (kJ/mol)
C-C: [CH3] + O=C=[C]CCO | 376.3
C-C: C[C]=C=O + [CH2]CO | 376.8
C-C: [CH2]C(C)=C=O + [CH2]O | 317.2
C-O: [CH2]CC(C)=C=O + [OH] | 398.9
C-H: [CH2]C(=C=O)CCO + [H] | 375.9
C-H: CC(=C=O)[CH]CO + [H] | 375.1
C-H: CC(=C=O)C[CH]O + [H] | 401.6
O-H: CC(=C=O)CC[O] + [H] | 442.8

### FC(F)(F)C1(F)CCC1

C-F: [F] + F[C](F)C1(F)CCC1 | 530.4
C-C: F[C](F)F + F[C]1CCC1 | 414.7
C-F: FC(F)(F)[C]1CCC1 + [F] | 481.7
C-H: FC(F)(F)C1(F)[CH]CC1 + [H] | 424.9
C-H: FC(F)(F)C1(F)C[CH]C1 + [H] | 423.3

### C=NC(=O)CC

C-N: C=[N] + CC[C]=O | 304.1
C-C: C=N[C]=O + [CH2]C | 289.5
C-C: [CH2]C(=O)N=C + [CH3] | 351.5
C-H: [CH]=NC(=O)CC + [H] | 404.5
C-H: C=NC(=O)[CH]C + [H] | 378.9
C-H: [CH2]CC(=O)N=C + [H] | 420.7

### C1CC2CNCC2C1

C-H: [CH]1CC2CNCC2C1 + [H] | 415.5
C-H: [CH]1CCC2CNCC12 + [H] | 412.4
C-H: C1C[C]2CNCC2C1 + [H] | 415.1
C-H: [CH]1NCC2CCCC12 + [H] | 382.4
N-H: C1CC2C[N]CC2C1 + [H] | 392.8

### SN1CCOC(Cl)C1

N-S: [SH] + ClC1C[N]CCO1 | 262.5
C-Cl: SN1C[CH]OCC1 + [Cl] | 351.6
S-H: [S]N1CCOC(Cl)C1 + [H] | 297.9
C-H: SN1[CH]COC(Cl)C1 + [H] | 395.8
C-H: SN1C[CH]OC(Cl)C1 + [H] | 414.3
C-H: SN1CCO[C](Cl)C1 + [H] | 404.8